# Computed isomers of C9H10BrNO2S (isolated molecules, 298.15 K, machine-learned potential, ±0.6 kcal/mol)

| isomer | relative enthalpy (kcal/mol) |
| --- | --- |
| C=Cc1cccc(S(=O)(=O)NCBr)c1 | 0.0 |
| C=CCNS(=O)(=O)c1cccc(Br)c1 | 5.6 |
| O=[N+]([O-])c1ccc([C@H](Br)CCS)cc1 | 39.3 |
| CS[C@H](Br)Cc1ccc([N+](=O)[O-])cc1 | 41.1 |
| CSC[C@H](Br)c1ccc([N+](=O)[O-])cc1 | 41.2 |